Computed positions (Å), molecules relaxed and distorted. Atoms in the order of the SMILES, hydrogens last

CCCC(=N)OCSC

0.35 eV higher:
atom	x (Å)	y (Å)	z (Å)
C1	1.01	-1.95	-0.43
C2	1.89	-0.75	-0.21
C3	1.68	-0.09	1.16
C4	0.25	0.27	1.41
N5	-0.54	-0.06	2.32
O6	-0.24	1.08	0.40
C7	-1.61	1.43	0.46
S8	-2.08	2.36	-0.98
C9	-1.96	1.07	-2.22
H10	-0.03	-1.77	-0.34
H11	1.22	-2.42	-1.39
H12	1.28	-2.75	0.37
H13	1.67	-0.02	-1.05
H14	2.94	-1.01	-0.32
H15	2.04	-0.76	1.94
H16	2.25	0.83	1.21
H17	0.00	-0.64	2.95
H18	-1.77	2.09	1.36
H19	-2.20	0.58	0.56
H20	-2.65	0.26	-1.92
H21	-0.93	0.72	-2.24
H22	-2.18	1.47	-3.18

Relaxed:
atom	x (Å)	y (Å)	z (Å)
C1	1.04	-1.98	-0.42
C2	1.89	-0.73	-0.22
C3	1.66	-0.09	1.15
C4	0.23	0.29	1.38
N5	-0.53	-0.05	2.34
O6	-0.22	1.08	0.39
C7	-1.60	1.46	0.48
S8	-2.05	2.39	-0.97
C9	-1.94	1.07	-2.18
H10	-0.02	-1.75	-0.36
H11	1.23	-2.44	-1.39
H12	1.25	-2.73	0.35
H13	1.66	0.00	-1.00
H14	2.94	-0.98	-0.32
H15	1.97	-0.77	1.94
H16	2.27	0.82	1.23
H17	-0.03	-0.65	2.99
H18	-1.76	2.09	1.35
H19	-2.21	0.56	0.58
H20	-2.63	0.26	-1.94
H21	-0.92	0.69	-2.24
H22	-2.22	1.49	-3.15

O=C1OC[C@@H](C2CCC2)[C@H]1c1cccs1

1.96 eV higher:
atom	x (Å)	y (Å)	z (Å)
O1	2.66	-1.47	-1.55
C2	1.65	-1.63	-1.08
O3	1.65	-2.54	-0.04
C4	0.22	-2.64	0.50
C5	-0.43	-1.35	0.10
C6	-0.15	-0.19	1.04
C7	-0.61	-0.46	2.58
C8	-0.83	1.08	2.53
C9	-0.86	1.06	1.04
C10	0.24	-1.01	-1.24
C11	0.26	0.26	-1.83
C12	1.22	1.25	-1.70
C13	0.82	2.44	-2.21
C14	-0.50	2.47	-2.69
S15	-1.20	0.87	-2.52
H16	0.33	-2.81	1.57
H17	-0.23	-3.44	-0.01
H18	-1.51	-1.46	-0.01
H19	0.92	-0.02	1.12
H20	0.16	-0.82	3.35
H21	-1.47	-1.00	2.56
H22	-0.05	1.63	2.99
H23	-1.83	1.40	3.04
H24	-0.49	1.93	0.59
H25	-1.93	0.87	0.62
H26	-0.25	-1.78	-1.97
H27	2.26	1.03	-1.40
H28	1.33	3.42	-2.36
H29	-1.09	3.26	-3.16

Relaxed:
atom	x (Å)	y (Å)	z (Å)
O1	2.67	-1.44	-1.62
C2	1.66	-1.68	-1.03
O3	1.61	-2.57	-0.01
C4	0.27	-2.66	0.50
C5	-0.41	-1.35	0.10
C6	-0.12	-0.24	1.10
C7	-0.62	-0.44	2.56
C8	-0.93	1.07	2.60
C9	-0.95	1.06	1.06
C10	0.26	-1.12	-1.27
C11	0.24	0.28	-1.80
C12	1.22	1.24	-1.75
C13	0.78	2.49	-2.28
C14	-0.51	2.45	-2.71
S15	-1.20	0.90	-2.49
H16	0.34	-2.80	1.58
H17	-0.22	-3.52	0.05
H18	-1.49	-1.48	0.01
H19	0.94	0.00	1.11
H20	0.08	-0.85	3.29
H21	-1.54	-1.03	2.57
H22	-0.08	1.63	2.98
H23	-1.83	1.39	3.12
H24	-0.53	1.91	0.53
H25	-1.95	0.87	0.68
H26	-0.20	-1.79	-1.99
H27	2.21	1.05	-1.38
H28	1.40	3.37	-2.34
H29	-1.09	3.24	-3.16

C=C[C@@H](CC#N)OC/C=C\CC#N

3.45 eV higher:
atom	x (Å)	y (Å)	z (Å)
C1	-2.90	0.28	-1.92
C2	-2.01	0.73	-0.98
C3	-0.54	0.58	-1.07
C4	0.19	1.96	-0.98
C5	-0.08	2.61	0.36
N6	-0.18	3.02	1.25
O7	0.01	-0.10	-0.04
C8	-0.29	-1.54	-0.06
C9	0.53	-2.25	0.98
C10	1.46	-1.80	1.81
C11	1.87	-0.34	2.08
C12	2.64	0.19	0.82
N13	3.25	0.57	-0.09
H14	-3.98	0.35	-1.81
H15	-2.57	-0.23	-2.82
H16	-2.40	1.15	-0.05
H17	-0.22	0.21	-2.07
H18	-0.26	2.60	-1.73
H19	1.26	1.81	-1.14
H20	-0.02	-1.92	-1.17
H21	-1.32	-1.75	0.18
H22	0.30	-3.33	0.96
H23	1.86	-2.53	2.51
H24	2.51	-0.29	2.88
H25	1.05	0.29	2.04

Relaxed:
atom	x (Å)	y (Å)	z (Å)
C1	-2.87	0.23	-1.93
C2	-2.05	0.70	-0.99
C3	-0.56	0.60	-1.07
C4	0.13	1.95	-0.98
C5	-0.08	2.58	0.32
N6	-0.26	3.04	1.37
O7	-0.04	-0.15	0.01
C8	-0.27	-1.54	-0.07
C9	0.52	-2.27	0.96
C10	1.43	-1.79	1.82
C11	1.88	-0.35	1.99
C12	2.66	0.13	0.84
N13	3.25	0.53	-0.06
H14	-3.94	0.32	-1.85
H15	-2.48	-0.25	-2.82
H16	-2.45	1.17	-0.09
H17	-0.28	0.13	-2.01
H18	-0.25	2.62	-1.76
H19	1.21	1.82	-1.13
H20	0.01	-1.91	-1.06
H21	-1.34	-1.76	0.06
H22	0.32	-3.33	0.99
H23	1.90	-2.50	2.47
H24	2.51	-0.28	2.87
H25	1.04	0.32	2.12

CO/C(C)=N/CC(C)C

Relaxed:
atom	x (Å)	y (Å)	z (Å)
C1	-0.45	2.16	-2.51
O2	0.51	1.14	-2.73
C3	0.62	0.22	-1.74
C4	1.66	-0.81	-2.06
N5	-0.11	0.29	-0.71
C6	0.06	-0.74	0.30
C7	-0.82	-0.45	1.52
C8	-0.75	-1.62	2.49
C9	-0.40	0.85	2.19
H10	-0.41	2.79	-3.39
H11	-1.44	1.74	-2.38
H12	-0.20	2.74	-1.61
H13	2.46	-0.77	-1.33
H14	2.07	-0.64	-3.05
H15	1.22	-1.81	-2.01
H16	1.10	-0.80	0.63
H17	-0.21	-1.72	-0.11
H18	-1.84	-0.35	1.16
H19	-1.39	-1.44	3.36
H20	-1.07	-2.55	2.03
H21	0.27	-1.75	2.86
H22	-0.43	1.67	1.48
H23	0.61	0.77	2.58
H24	-1.06	1.08	3.02

2.68 eV higher:
atom	x (Å)	y (Å)	z (Å)
C1	-0.40	2.22	-2.54
O2	0.49	1.21	-2.74
C3	0.68	0.20	-1.74
C4	1.69	-0.77	-2.05
N5	-0.15	0.35	-0.71
C6	0.08	-0.79	0.34
C7	-0.77	-0.43	1.53
C8	-0.79	-1.67	2.42
C9	-0.35	0.87	2.20
H10	-0.37	2.77	-3.34
H11	-1.42	1.71	-2.42
H12	-0.20	2.70	-1.65
H13	2.43	-0.73	-1.33
H14	2.06	-0.68	-3.01
H15	1.19	-1.83	-2.01
H16	1.12	-0.74	0.60
H17	-0.24	-1.77	-0.10
H18	-1.84	-0.37	1.18
H19	-1.44	-1.37	3.36
H20	-1.00	-2.52	2.02
H21	0.29	-1.78	2.86
H22	-0.39	1.56	1.56
H23	0.55	0.82	2.70
H24	-1.07	1.11	3.07

C=C[C@@H](O)/C=C\CC#N

Relaxed:
atom	x (Å)	y (Å)	z (Å)
C1	1.12	-2.70	-0.16
C2	0.59	-1.49	-0.34
C3	0.75	-0.37	0.64
O4	1.41	0.74	0.05
C5	-0.58	0.06	1.17
C6	-1.34	1.09	0.79
C7	-1.02	2.11	-0.29
C8	-1.00	1.49	-1.62
N9	-0.99	0.99	-2.66
H10	0.99	-3.49	-0.89
H11	1.69	-2.93	0.73
H12	0.01	-1.26	-1.23
H13	1.34	-0.74	1.49
H14	2.12	0.39	-0.49
H15	-0.98	-0.59	1.94
H16	-2.29	1.22	1.28
H17	-1.78	2.89	-0.30
H18	-0.05	2.57	-0.12

0.64 eV higher:
atom	x (Å)	y (Å)	z (Å)
C1	1.12	-2.70	-0.17
C2	0.59	-1.46	-0.32
C3	0.71	-0.35	0.69
O4	1.45	0.70	0.11
C5	-0.59	0.03	1.16
C6	-1.33	1.07	0.84
C7	-0.96	2.10	-0.26
C8	-0.99	1.45	-1.57
N9	-0.98	1.05	-2.64
H10	0.96	-3.54	-0.91
H11	1.62	-2.91	0.81
H12	0.05	-1.23	-1.24
H13	1.30	-0.72	1.48
H14	2.12	0.39	-0.48
H15	-0.94	-0.59	1.94
H16	-2.30	1.24	1.31
H17	-1.89	2.87	-0.36
H18	0.00	2.54	-0.10

C[S@@](=O)[C@H](CO)C[Si](C)(C)C

2.15 eV higher:
atom	x (Å)	y (Å)	z (Å)
C1	-0.32	2.61	-1.94
S2	0.75	2.69	-0.45
O3	0.24	3.92	0.34
C4	0.21	1.24	0.38
C5	0.60	1.33	1.92
O6	-0.23	2.27	2.44
C7	0.99	0.00	-0.26
Si8	-0.09	-1.60	-0.13
C9	-0.55	-2.01	1.68
C10	1.10	-2.98	-0.75
C11	-1.57	-1.43	-1.15
H12	-0.21	1.58	-2.46
H13	-0.22	3.28	-2.56
H14	-1.45	2.61	-1.48
H15	-0.85	1.20	0.28
H16	1.62	1.71	1.92
H17	0.41	0.42	2.40
H18	-0.21	3.12	1.96
H19	1.23	0.19	-1.36
H20	1.93	-0.14	0.25
H21	-1.07	-2.87	1.72
H22	0.26	-2.08	2.27
H23	-1.16	-1.17	1.99
H24	2.01	-3.06	-0.18
H25	0.47	-3.95	-0.75
H26	1.35	-2.83	-1.80
H27	-2.14	-2.32	-1.12
H28	-2.26	-0.61	-0.82
H29	-1.28	-1.17	-2.15

Relaxed:
atom	x (Å)	y (Å)	z (Å)
C1	-0.37	2.55	-1.89
S2	0.76	2.71	-0.51
O3	0.28	3.88	0.28
C4	0.25	1.21	0.38
C5	0.62	1.42	1.85
O6	-0.25	2.30	2.50
C7	0.96	-0.01	-0.23
Si8	-0.02	-1.61	-0.12
C9	-0.53	-1.98	1.64
C10	1.05	-2.99	-0.79
C11	-1.55	-1.42	-1.18
H12	-0.21	1.61	-2.41
H13	-0.17	3.38	-2.56
H14	-1.38	2.62	-1.50
H15	-0.83	1.16	0.30
H16	1.66	1.76	1.91
H17	0.56	0.46	2.36
H18	-0.23	3.13	2.00
H19	1.16	0.15	-1.30
H20	1.94	-0.12	0.24
H21	-1.07	-2.92	1.68
H22	0.34	-2.07	2.29
H23	-1.18	-1.21	2.04
H24	1.95	-3.11	-0.19
H25	0.51	-3.94	-0.79
H26	1.36	-2.78	-1.82
H27	-2.14	-2.34	-1.17
H28	-2.19	-0.62	-0.83
H29	-1.29	-1.21	-2.22